**Table of single atoms of C, C22, calculated**

Start (Å):
C (-3.50, -2.29, -0.04); C (-1.82, -2.30, 0.00); C (-0.27, -2.35, 0.01); C (1.38, -2.35, -0.12); C (3.04, -2.31, 0.05); C (3.53, -1.10, 0.12); C (3.43, 0.69, -0.06); C (3.42, 2.32, -0.08); C (1.85, 2.40, 0.06); C (0.22, 2.34, 0.09); C (-1.46, 2.27, 0.01); C (-3.07, 2.30, 0.09); C (-3.31, 0.93, -0.09); C (-3.46, -0.61, 0.06); C (-3.48, -2.25, -1.67); C (-3.47, -2.37, -3.41); C (-3.40, 2.25, -1.65); C (-3.36, 2.28, -3.48); C (3.61, -2.34, -1.71); C (3.48, -2.37, -3.47); C (3.45, 2.31, -1.70); C (3.41, 2.26, -3.52)

Relaxed: C22
Energy released: 4589 kJ/mol, ±2%

Relaxed positions (Å):
C -2.37 -1.64 -0.96
C -1.39 -2.53 -0.95
C -0.03 -2.72 -0.95
C 1.19 -2.68 -0.94
C 2.57 -2.35 -0.94
C 2.77 -0.94 -0.91
C 2.71 0.27 -0.89
C 2.38 1.61 -0.87
C 1.41 2.50 -0.87
C 0.04 2.69 -0.90
C -1.17 2.65 -0.93
C -2.55 2.32 -0.96
C -2.75 0.92 -0.96
C -2.69 -0.30 -0.96
C -2.77 -3.06 -0.96
C -3.65 -4.02 -0.96
C -3.55 3.23 -0.99
C -4.50 4.10 -1.03
C 3.57 -3.26 -0.96
C 4.52 -4.12 -0.99
C 2.79 3.03 -0.83
C 3.66 4.00 -0.80